Isomers (calculated, isolated molecules, 298.15 K):

C9H14N4 (±1 kJ/mol)

isomer: relative enthalpy (kJ/mol)
CNCc1cccnc1/C=C\NN: 0
CNCc1cccnc1/C=C/NN: 8

C9H12N4S (±3 kJ/mol)

CN[C@H]1N[C@H](C#Cc2cc[nH]n2)CS1: 155
c1nnc2c(n1)[C@H]1NCCC[C@@H]1SC2: 0

C13H18FN3O (±1.2 kJ/mol)

C#Cn1c(F)nnc1[C@H](C)[C@@H]1OCC[C@@H]1CCC: 9
C#Cn1c(F)nnc1[C@H](C)[C@H]1OCC[C@H]1CCC: 8
C#Cn1c(F)nnc1[C@H](C)[C@H]1OCC[C@@H]1CCC: 0
C#Cn1c(F)nnc1[C@H](C)[C@@H]1OCC[C@H]1CCC: 2

C9H18BrN3 (±1 kJ/mol)

CN[C@]12CCN[C@H]1CC[C@](C)(Br)N2: 0
CN[C@]12CCN[C@@H]1CC[C@](C)(Br)N2: 17
CN[C@]12CCN[C@@H]1CC[C@@](C)(Br)N2: 37
CN[C@]12CCN[C@H]1CC[C@@](C)(Br)N2: 27

C7H7F5O (±1 kJ/mol)

FC(F)/C(=C/OC(F)(F)F)C1CC1: 0
FC(F)/C(=C\OC(F)(F)F)C1CC1: 2

C10H17N (±2 kJ/mol)

C1CC[C@H]2N[C@H]3CC[C@H]3[C@@H]2C1: 53
C1C[C@H]2CCN[C@]23CC[C@@H]3C1: 42
C#C[C@H]1CCCCC[C@H]1CN: 159
C#C[C@]1(C(C)(C)C)CCCN1: 156
C=C[C@H]1CC[C@@H]2NCCC[C@H]12: 40
C1C[C@H]2CC[C@H]3CC[C@H]3[C@@H]2N1: 68
C1C[C@H]2C[C@H]3CNC[C@H]3[C@H]2C1: 0
C=C[C@H]1CNC[C@@H]2CCC[C@@H]21: 49